## Deprotonation enthalpies, calculated (isolated molecules, 298.15 K, machine-learned potential, ±0.5 kcal/mol)

### CC=CCS(C)(=O)=O

ion formed,atom,deprotonation enthalpy (kcal/mol)
CC=C[CH-]S(C)(=O)=O,C,355.8
[CH2-]S(=O)(=O)CC=CC,C,366.6

### O=CCCC1CCC1

ion formed,atom,deprotonation enthalpy (kcal/mol)
O=C[CH-]CC1CCC1,C,362.7

### C=C(C)CC(=N)CC(=O)O

ion formed,atom,deprotonation enthalpy (kcal/mol)
C=C(C)CC(=N)CC(=O)[O-],O,338.2
C=C(C)CC(=N)[CH-]C(=O)O,C,341.3

### O=C(O)CNC(=O)c1cccc(C(F)(F)F)c1

ion formed,atom,deprotonation enthalpy (kcal/mol)
O=C([O-])CNC(=O)c1cccc(C(F)(F)F)c1,O,326.4
O=C(O)C[N-]C(=O)c1cccc(C(F)(F)F)c1,N,328.3
O=C(O)[CH-]NC(=O)c1cccc(C(F)(F)F)c1,C,348.7

### NCCSCC(F)(F)F

ion formed,atom,deprotonation enthalpy (kcal/mol)
[NH-]CCSCC(F)(F)F,N,380.8

### NCN1CCCO1

ion formed,atom,deprotonation enthalpy (kcal/mol)
[NH-]CN1CCCO1,N,388.5

### C=CN1CC(N)CC1=O

ion formed,atom,deprotonation enthalpy (kcal/mol)
C=CN1CC(N)[CH-]C1=O,C,362.5
C=CN1CC([NH-])CC1=O,N,379.7